A distorted molecule: calculated positions (bohr) and forces (hartree/bohr, ±0.00018); atoms in the order of the SMILES, hydrogens last

## CC(=O)/C=C\C=C\c1ccc(C(F)(F)F)cc1

Energy above the relaxed shape: 0.0146 hartree

28
positions, forces
C 4.646 8.505 4.620 0.0274 -0.0071 0.0022
C 3.560 6.260 3.369 -0.0196 -0.0264 -0.0149
O 1.658 5.199 4.178 0.0120 0.0079 -0.0010
C 4.847 5.399 1.005 -0.0019 -0.0127 -0.0099
C 4.188 3.410 -0.546 -0.0111 0.0324 0.0435
C 2.043 1.810 -0.166 -0.0065 -0.0166 -0.0090
C 1.552 -0.103 -1.797 -0.0020 0.0036 0.0033
C -0.549 -1.897 -1.647 0.0253 -0.0176 -0.0257
C -2.221 -2.001 0.337 -0.0072 0.0110 -0.0072
C -4.194 -3.683 0.342 -0.0251 -0.0150 0.0220
C -4.456 -5.489 -1.520 0.0238 0.0088 -0.0203
C -6.448 -7.471 -1.433 -0.0207 0.0283 -0.0196
F -7.560 -7.736 -3.744 0.0017 0.0021 0.0115
F -5.501 -9.668 -0.884 0.0044 -0.0258 0.0136
F -8.310 -6.869 0.219 0.0109 -0.0096 -0.0074
C -2.675 -5.500 -3.533 -0.0009 0.0036 0.0162
C -0.691 -3.770 -3.597 -0.0525 0.0088 0.0543
H 4.640 10.059 3.336 0.0031 0.0122 -0.0114
H 6.639 8.124 5.174 -0.0128 0.0038 -0.0035
H 3.558 9.006 6.213 -0.0109 0.0032 0.0195
H 6.480 6.499 0.458 0.0017 0.0004 0.0000
H 5.298 3.091 -2.157 0.0148 -0.0049 -0.0205
H 0.814 2.108 1.426 0.0019 0.0042 0.0028
H 2.805 -0.385 -3.392 0.0014 0.0010 -0.0009
H -2.148 -0.569 1.736 0.0018 0.0077 0.0140
H -5.584 -3.688 1.897 0.0106 0.0026 -0.0095
H -2.810 -6.901 -4.978 -0.0024 -0.0066 -0.0072
H 0.545 -3.777 -5.079 0.0325 0.0008 -0.0351